Calculated conformers of C1CC[C@H]2CCCO[C@@]23SC[C@H]3NC1 (gas phase, atoms numbered as in the SMILES, hydrogens last, ±0.1 kcal/mol):

conformer	shape	energy above the lowest (kcal/mol)
1	C3 on C4 equatorial; S10 on C9 axial; C12 on C9 equatorial	0.00
2	C3 on C4 equatorial; S10 on C9 axial; C12 on C9 equatorial	1.35
3	C3 on C4 equatorial; S10 on C9 axial; C12 on C9 equatorial	3.58
4	differs in other angles	7.54